Conformers of CC(=O)[C@H]1CC[C@@H]1[C@H](CC(F)(F)F)[C@H]1CCCO[C@H]2CCCC[C@H]12, calculated (isolated molecules, atoms numbered as in the SMILES, hydrogens last, ±0.4 kJ/mol):

| conformer | shape | relative energy (kJ/mol) |
| --- | --- | --- |
| 1 | C1-C2-C4-C5 82°; C6-C7-C8-C9 -177°; C7-C8-C9-C10 92°; C8-C9-C10-F11 -62°; C7-C8-C14-C15 71° | 0.00 |
| 2 | C1-C2-C4-C5 -24°; C6-C7-C8-C9 -165°; C7-C8-C9-C10 145°; C8-C9-C10-F11 -173°; C7-C8-C14-C15 73°; O18 on C19 equatorial; C14 on C24 equatorial | 1.45 |
| 3 | C1-C2-C4-C5 75°; C6-C7-C8-C9 -166°; C7-C8-C9-C10 166°; C8-C9-C10-F11 78°; C7-C8-C14-C15 81° | 5.09 |
| 4 | C1-C2-C4-C5 177°; C6-C7-C8-C9 -174°; C7-C8-C9-C10 76°; C8-C9-C10-F11 -83°; C7-C8-C14-C15 65°; O18 on C19 equatorial; C14 on C24 equatorial | 8.92 |